Bonds broken and formed, computed (gas phase, 298.15 K, bond dissociation enthalpies in kcal/mol, from a machine-learned potential, ±0.6 kcal/mol)

CC(C)(C)c1cncc(C(=O)O)c1 + S (hydrogen sulfide) -> O=C(O)c1cncc(S)c1 + CC(C)C (isobutane)
Broken: C-C in CC(C)(C)c1cncc(C(=O)O)c1 100.0, S-H in S (hydrogen sulfide) 90.9
Formed: C-S in O=C(O)c1cncc(S)c1 87.9, C-H in CC(C)C (isobutane) 96.8
ΔH = 190.9 - 184.7 = 6.2 kcal/mol

Cc1ccc(C=CO[Si](C)(C)C)cc1 + C (methane) -> CO[Si](C)(C)C + C=Cc1ccc(C)cc1
Broken: O-C in Cc1ccc(C=CO[Si](C)(C)C)cc1 110.8, C-H in C (methane) 104.7
Formed: O-C in CO[Si](C)(C)C 93.4, C-H in C=Cc1ccc(C)cc1 110.9
ΔH = 215.5 - 204.3 = 11.2 kcal/mol

NC(=O)N1CC1Cc1ccccc1 + OO (hydrogen peroxide) -> Oc1ccccc1 (phenol) + NC(=O)N1CC1CO
Broken: C-C in NC(=O)N1CC1Cc1ccccc1 102.8, O-O in OO (hydrogen peroxide) 50.1
Formed: C-O in Oc1ccccc1 (phenol) 111.3, C-O in NC(=O)N1CC1CO 92.9
ΔH = 152.9 - 204.2 = -51.3 kcal/mol

COc1cccc(C(=O)C[N+](=O)[O-])c1 + [H][H] (hydrogen) -> O=[NH+][O-] + COc1cccc(C(C)=O)c1
Broken: N-C in COc1cccc(C(=O)C[N+](=O)[O-])c1 51.4, H-H in [H][H] (hydrogen) 104.1
Formed: N-H in O=[NH+][O-] 70.4, C-H in COc1cccc(C(C)=O)c1 96.7
ΔH = 155.5 - 167.1 = -11.6 kcal/mol